Isomers (computed, isolated molecules, 298.15 K):

C11H13N (±0.01 eV):

isomer: relative enthalpy (eV)
- C=CC[N@@]1C[C@@H]1c1ccccc1: 0.000
- C=CC[N@@]1C[C@H]1c1ccccc1: 0.150

C8H14O3S (±0.01 eV):

- C=C[C@@H]1CCC[C@@H](S(C)(=O)=O)O1: 0.000
- C=C[C@@H]1CCC[C@H](S(C)(=O)=O)O1: 0.018

C6H16NP (±0.016 eV):

- CC(C)(C)C[P@@H]CN: 0.000
- CC(C)(C)[P@@H]CCN: 0.015

C10H19NO2 (±0.02 eV):

- CC(C)(C)N1CCCC[C@@H]1C(=O)O: 0.000
- CN[C@@H]1CC[C@@H]2[C@H](O)CCC[C@H]2O1: 0.520
- C1CC[C@@H]2COCCCO[C@@H]2NC1: 1.610
- CCO[C@@H]1C[C@@H]2CCN[C@@H](OC)[C@@H]21: 2.074
- C=C[C@@H](OC/C=C\CCO)N(C)C: 2.663

C6H6BrNO2 (±0.009 eV):

- O/N=C(\Br)Cc1ccco1: 0.000
- O/N=C(/Br)Cc1ccco1: 0.127

C13H15F3 (±0.03 eV):

- FC(F)(F)[C@H]1CC[C@H](c2ccccc2)CC1: 0.000
- Cc1ccc([C@@H]2CC[C@H](C(F)(F)F)C2)cc1: 0.126
- FC(F)(F)c1ccc(C2CCCCC2)cc1: 0.158
- FC(F)(F)[C@@H]1CC[C@H](Cc2ccccc2)C1: 0.195
- Fc1ccc([C@H]2CC[C@H](C(F)F)CC2)cc1: 0.558
- CC[C@@H]1CC[C@H]1c1ccc(C(F)(F)F)cc1: 1.078